A distorted molecule, computed positions (Å) and forces (kcal/mol/Å, ±0.2). Atoms in the order of the SMILES, hydrogens last

C=C/C=C/Cc1cccs1

Energy above the relaxed shape: 160.0 kcal/mol

atom x y z Fx Fy Fz
C1 0.642 -3.861 -1.960 59.8 77.2 49.6
C2 1.102 -2.547 -1.114 -17.9 -204.0 -168.1
C3 0.171 -1.891 -0.399 -9.2 5.6 61.0
C4 0.618 -0.810 0.221 17.9 64.6 0.2
C5 -0.251 0.019 1.231 194.6 13.1 -35.5
C6 -0.249 1.416 0.771 -59.7 -269.5 -197.2
C7 -0.332 2.421 1.384 94.4 271.0 293.3
C8 -0.749 3.647 0.956 -84.6 -29.1 -160.0
C9 -1.366 3.328 -0.354 1.1 83.0 -20.1
S10 -1.181 1.731 -0.920 25.2 -0.1 57.2
H11 1.383 -4.347 -2.826 -52.1 28.0 63.9
H12 -0.281 -4.326 -1.512 23.3 4.5 -28.0
H13 2.073 -2.323 -1.470 15.9 28.6 7.6
H14 -0.676 -2.420 0.002 -15.2 0.3 -11.6
H15 1.702 -0.444 -0.221 -67.0 -7.2 40.1
H16 0.438 -0.049 2.116 -16.4 11.8 -4.7
H17 -1.083 -0.415 1.521 -99.9 -43.1 16.1
H18 0.322 2.543 2.497 -47.9 -21.5 -64.1
H19 -0.685 4.656 1.148 9.3 36.7 33.0
H20 -1.790 4.127 -1.234 28.6 -49.9 67.4